Calculated isomers (isolated molecules, 298.15 K)

**C12H20N2O2S (±0.7 kcal/mol)**

isomer,enthalpy above the lowest of these (kcal/mol)
CC(C)c1cccc(S(=O)(=O)NCN(C)C)c1,11.3
CC(C)CNS(=O)(=O)c1cccc(N(C)C)c1,10.5
CC(C)(C)CNS(=O)(=O)c1cccc(CN)c1,0.2
CC(C)(C)c1cccc(S(=O)(=O)NCCN)c1,0.0

**C11H18O2 (±0.2 kcal/mol)**

isomer,enthalpy above the lowest of these (kcal/mol)
CC(C)(C)[C@H]1C[C@H](C2CC2)C(=O)O1,0.1
CC(C)(C)[C@H]1C[C@@H](C2CC2)C(=O)O1,0.0

**C11H13F3N2O3S3 (±0.3 kcal/mol)**

isomer,enthalpy above the lowest of these (kcal/mol)
COC(=O)[C@H]1c2nc(C(F)(F)F)sc2CN[C@@]1(S)[C@H](S)CO,1.3
COC(=O)[C@H]1c2nc(C(F)(F)F)sc2CN[C@]1(S)[C@H](S)CO,1.1
COC(=O)[C@H]1c2nc(C(F)(F)F)sc2CN[C@]1(S)[C@@H](S)CO,0.8
COC(=O)[C@H]1c2nc(C(F)(F)F)sc2CN[C@@]1(S)[C@@H](S)CO,0.0

**C14H20O (±0.2 kcal/mol)**

isomer,enthalpy above the lowest of these (kcal/mol)
CC(C)(C)[C@H]1C[C@H](c2ccccc2)CO1,0.1
CC(C)(C)[C@H]1C[C@@H](c2ccccc2)CO1,0.0

**C4H6ClNO2 (±0.4 kcal/mol)**

isomer,enthalpy above the lowest of these (kcal/mol)
O/N=C\[C@H]1CO[C@H]1Cl,72.1
O=C1C[C@H](O)CN1Cl,29.3
O=C(CCl)/N=C/CO,25.1
O=C(O)[C@H]1NC[C@H]1Cl,20.4
O=C1N[C@H](CCl)[C@@H]1O,19.6
O=C(O)[C@H]1N[C@@H]1CCl,18.4
O=C(O)C/C=N/CCl,10.9
N[C@H]1C[C@H](Cl)C(=O)O1,0.0

**C13H22BrF2NO (±0.3 kcal/mol)**

isomer,enthalpy above the lowest of these (kcal/mol)
CC(C)(C)[C@H]1C[C@H]2[C@@H](Br)NCC[C@H]2C(F)(F)CO1,6.7
CC(C)(C)[C@H]1C[C@@H]2[C@@H](Br)NCC[C@H]2C(F)(F)CO1,3.8
CC(C)(C)[C@H]1C[C@@H]2[C@H](Br)NCC[C@H]2C(F)(F)CO1,3.6
CC(C)(C)[C@H]1C[C@H]2[C@@H](Br)NCC[C@@H]2C(F)(F)CO1,0.0

**C10H20FNO (±0.2 kcal/mol)**

isomer,enthalpy above the lowest of these (kcal/mol)
CC(C)[C@]1(C)C[C@@H](O)[C@](F)(CN)C1,1.6
CC(C)[C@]1(C)C[C@H](O)[C@@](F)(CN)C1,1.1
CC(C)[C@]1(C)C[C@@H](O)[C@@](F)(CN)C1,0.5
CC(C)[C@]1(C)C[C@H](O)[C@](F)(CN)C1,0.0

**C14H13NO2 (±0.3 kcal/mol)**

isomer,enthalpy above the lowest of these (kcal/mol)
C=C(C)[C@H]1C(=O)OC[C@H]1c1ccc(C#N)cc1,1.2
C=C(C)[C@H]1C(=O)OC[C@@H]1c1ccc(C#N)cc1,0.0